Torsional profiles (computed, isolated molecules, the rest relaxed at each angle, atoms numbered as in the SMILES, hydrogens last, from a machine-learned potential, ±0.004 eV)

**Nc1ccc(C[SiH3])cc1**

C4-C5-C6-Si7 angle (degrees): torsional energy (eV)
- 0: 0.090
- 15: 0.085
- 30: 0.071
- 45: 0.048
- 60: 0.021
- 75: 0.004
- 90: 0.000
- 105: 0.005
- 120: 0.022
- 135: 0.047
- 150: 0.070
- 165: 0.085
- 180: 0.090
- 195: 0.085
- 210: 0.070
- 225: 0.047
- 240: 0.022
- 255: 0.005
- 270: 0.000
- 285: 0.004
- 300: 0.021
- 315: 0.048
- 330: 0.071
- 345: 0.085

**C1=CC1C1CC1**

C2-C3-C4-C5 angle (degrees): torsional energy (eV)
- 0: 0.060
- 15: 0.049
- 30: 0.026
- 45: 0.006
- 60: 0.000
- 75: 0.003
- 90: 0.024
- 105: 0.054
- 120: 0.076
- 135: 0.064
- 150: 0.036
- 165: 0.014
- 180: 0.010
- 195: 0.014
- 210: 0.036
- 225: 0.064
- 240: 0.076
- 255: 0.054
- 270: 0.024
- 285: 0.003
- 300: 0.000
- 315: 0.006
- 330: 0.026
- 345: 0.049

**c1ccc(-c2ccncc2)nc1**

C3-C4-C5-C6 angle (degrees): torsional energy (eV)
- 0: 0.006
- 15: 0.000
- 30: 0.002
- 45: 0.030
- 60: 0.084
- 75: 0.141
- 90: 0.166
- 105: 0.140
- 120: 0.083
- 135: 0.029
- 150: 0.001
- 165: 0.000
- 180: 0.006
- 195: 0.000
- 210: 0.001
- 225: 0.029
- 240: 0.083
- 255: 0.140
- 270: 0.166
- 285: 0.141
- 300: 0.084
- 315: 0.030
- 330: 0.002
- 345: 0.000